Calculated proton affinities (isolated molecules, 298.15 K, ±0.02 eV)

**CN(C)N=CC=Cc1ccc(C#N)cc1**

ion formed: atom; proton affinity (eV)
C[NH+](C)N=CC=Cc1ccc(C#N)cc1: N; 9.559
CN(C)[NH+]=CC=Cc1ccc(C#N)cc1: N; 9.536
CN(C)N=CC=Cc1ccc(C#[NH+])cc1: N; 8.881

**C=Cc1cc(COC2CC3NCCCC32C)ccc1C**

C=Cc1cc(COC2CC3[NH2+]CCCC32C)ccc1C: N; 10.304

**CC(C)(C)C(O)C=CC(=O)[Si](C)(C)C**

CC(C)(C)C(O)C=CC(=[OH+])[Si](C)(C)C: O; 9.569

**Nc1cccc(C=CC[N+](=O)[O-])c1**

[NH3+]c1cccc(C=CC[N+](=O)[O-])c1: N; 9.169

**C#Cc1ncc(NC(=O)C2CC(CCO)SC2C(F)(F)F)nn1**

C#Cc1ncc(NC(=O)C2CC(CCO)SC2C(F)(F)F)[nH+]n1: N; 9.485
C#Cc1ncc(NC(=O)C2CC(CCO)SC2C(F)(F)F)n[nH+]1: N; 9.419
C#Cc1ncc(NC(=[OH+])C2CC(CCO)SC2C(F)(F)F)nn1: O; 9.120
C#Cc1nnc(NC(=O)C2CC(CCO)SC2C(F)(F)F)c[nH+]1: N; 9.088
C#Cc1ncc(NC(=O)C2CC(CCO)[SH+]C2C(F)(F)F)nn1: S; 8.581

**CSCOC(=O)c1cccc(F)c1**

CSCOC(=[OH+])c1cccc(F)c1: O; 8.829
C[SH+]COC(=O)c1cccc(F)c1: S; 8.620
CSC[OH+]C(=O)c1cccc(F)c1: O; 7.907

**CC(=O)CNCC1CC1**

CC(=O)C[NH2+]CC1CC1: N; 9.931

**CC#CCOC(=S)CC(N)=O**

CC#CCOC(=S)CC(N)=[OH+]: O; 9.247

**CC(C)(C)c1cccc(S(=O)(=O)NCS)c1**

CC(C)(C)c1cccc(S(=O)(=[OH+])NCS)c1: O; 8.603
CC(C)(C)c1cccc(S(=O)(=O)NC[SH2+])c1: S; 8.467

**CP(C)C(Br)Cc1ccncc1**

CP(C)C(Br)Cc1cc[nH+]cc1: N; 9.876
C[PH+](C)C(Br)Cc1ccncc1: P; 9.684

**C=COCC**

C=C[OH+]CC: O; 8.042